Calculated reaction energies (isolated molecules, 298.15 K, from a machine-learned potential, ±3 kJ/mol):

| reaction | heat of reaction (kJ/mol) | ΔG (kJ/mol) |
| --- | --- | --- |
| COC(=O)C1CC(C2CC2)C(=O)O1 + methane (C) ⇌ CC1CC(C2CC2)C(=O)O1 + methyl formate (COC=O) | 17.9 | 9.0 |
| COC(=O)C1CC(C2CC2)C(=O)O1 + chlorine (ClCl) ⇌ COC(=O)C1OC(=O)C(C2CC2)C1Cl + hydrogen chloride (Cl) | -116.7 | -113.1 |
| C=CC(SC=CCC#N)C(C)C + 1,3-butadiene (C=CC=C) ⇌ CC(C)C(SC=CCC#N)C1CC=CCC1 | -158.5 | -92.3 |
| C=CC(SC=CCC#N)C(C)C + hydrogen bromide (Br) ⇌ C=CC(SC(Br)CCC#N)C(C)C | -66.8 | -18.3 |
| Oc1ccc(C2CC2)[nH]1 + chlorine (ClCl) ⇌ Oc1ccc(C2(Cl)CC2)[nH]1 + hydrogen chloride (Cl) | -124.5 | -121.2 |
| Oc1ccc(C2CC2)[nH]1 + chlorine (ClCl) ⇌ Oc1[nH]c(C2CC2)cc1Cl + hydrogen chloride (Cl) | -118.9 | -116.5 |
| ONC1CCNC(O)C1 + chlorine (ClCl) ⇌ ONC1CC(O)NC(Cl)C1 + hydrogen chloride (Cl) | -130.2 | -128.3 |
| ONC1CCNC(O)C1 ⇌ ONC1C=CNCC1 + water (O) | 41.6 | -6.7 |
| COc1cocc1Br + nitric acid (O[N+](=O)[O-]) ⇌ COc1coc([N+](=O)[O-])c1Br + water (O) | -95.3 | -89.7 |
| COc1cocc1Br + chlorine (ClCl) ⇌ COc1coc(Cl)c1Br + hydrogen chloride (Cl) | -110.3 | -108.5 |
| O=C1CC(F)CCN1Cc1ccccc1 + methane (C) ⇌ CN1CCC(F)CC1=O + toluene (Cc1ccccc1) | 20.3 | 4.5 |
| O=C1CC(F)CCN1Cc1ccccc1 + chlorine (ClCl) ⇌ O=C1CC(F)CCN1Cc1ccccc1Cl + hydrogen chloride (Cl) | -123.6 | -119.2 |